Conformers, calculated (isolated molecules, atoms numbered as in the SMILES, hydrogens last, ±0.1 kcal/mol)

CC(=O)N[C@@H](O)[C@@H](O)Cc1ccc(N)cc1

{"conformer": "1", "shape": "C1-C2-N4-C5 -175°; C2-N4-C5-O6 61°; N4-C5-O6-H22 -63°; N4-C5-C7-O8 -57°; C5-C7-O8-H24 -54°; hydrogen bond O6-H···O3 2.21 Å", "relative_energy_kcal_per_mol": 0.00}
{"conformer": "2", "shape": "C1-C2-N4-C5 -175°; C2-N4-C5-O6 60°; N4-C5-O6-H22 -63°; N4-C5-C7-O8 -58°; C5-C7-O8-H24 -53°; hydrogen bond O6-H···O3 2.20 Å", "relative_energy_kcal_per_mol": 0.09}
{"conformer": "3", "shape": "C1-C2-N4-C5 174°; C2-N4-C5-O6 58°; N4-C5-O6-H22 -57°; N4-C5-C7-O8 49°; C5-C7-O8-H24 173°; hydrogen bond O6-H···O3 2.01 Å", "relative_energy_kcal_per_mol": 0.64}
{"conformer": "4", "shape": "C1-C2-N4-C5 -174°; C2-N4-C5-O6 62°; N4-C5-O6-H22 -63°; N4-C5-C7-O8 -44°; C5-C7-O8-H24 175°; hydrogen bond O6-H···O3 2.25 Å", "relative_energy_kcal_per_mol": 2.11}
{"conformer": "5", "shape": "C1-C2-N4-C5 -168°; C2-N4-C5-O6 -53°; N4-C5-O6-H22 50°; N4-C5-C7-O8 56°; C5-C7-O8-H24 171°; hydrogen bond O6-H···O3 1.92 Å", "relative_energy_kcal_per_mol": 2.62}

CC(=O)NC[C@@H](O)[C@@H](O)CC#N

{"conformer": "1", "shape": "C1-C2-N4-C5 175°; C2-N4-C5-C6 79°; N4-C5-C6-O7 -63°; C5-C6-O7-H20 -1°; C5-C6-C8-O9 -72°; hydrogen bond O7-H···O3 1.81 Å; hydrogen bond O9-H···O7 2.16 Å", "relative_energy_kcal_per_mol": 0.00}
{"conformer": "2", "shape": "C1-C2-N4-C5 178°; C2-N4-C5-C6 -94°; N4-C5-C6-O7 -58°; C5-C6-O7-H20 -80°; C5-C6-C8-O9 56°; hydrogen bond O9-H···O3 1.86 Å", "relative_energy_kcal_per_mol": 1.29}
{"conformer": "3", "shape": "C1-C2-N4-C5 175°; C2-N4-C5-C6 71°; N4-C5-C6-O7 -80°; C5-C6-O7-H20 31°; C5-C6-C8-O9 49°; hydrogen bond O7-H···O3 1.82 Å", "relative_energy_kcal_per_mol": 2.50}
{"conformer": "4", "shape": "C1-C2-N4-C5 -171°; C2-N4-C5-C6 -72°; N4-C5-C6-O7 81°; C5-C6-O7-H20 -33°; C5-C6-C8-O9 62°; hydrogen bond O7-H···O3 1.80 Å", "relative_energy_kcal_per_mol": 3.42}
{"conformer": "5", "shape": "C1-C2-N4-C5 -179°; C2-N4-C5-C6 82°; N4-C5-C6-O7 -49°; C5-C6-O7-H20 -24°; C5-C6-C8-O9 -61°; hydrogen bond O7-H···O3 1.94 Å", "relative_energy_kcal_per_mol": 3.57}

CC(=O)NC[C@@H](O)[C@H](O)CC#N

{"conformer": "1", "shape": "C1-C2-N4-C5 -179°; C2-N4-C5-C6 -63°; N4-C5-C6-O7 96°; C5-C6-O7-H20 -51°; C5-C6-C8-O9 -156°; hydrogen bond O7-H···O3 1.85 Å; hydrogen bond O9-H···O7 1.95 Å", "relative_energy_kcal_per_mol": 0.00}
{"conformer": "2", "shape": "C1-C2-N4-C5 180°; C2-N4-C5-C6 81°; N4-C5-C6-O7 -50°; C5-C6-O7-H20 -22°; C5-C6-C8-O9 -64°; hydrogen bond O7-H···O3 1.92 Å; hydrogen bond O9-H···O7 2.27 Å", "relative_energy_kcal_per_mol": 0.98}
{"conformer": "3", "shape": "C1-C2-N4-C5 -178°; C2-N4-C5-C6 -96°; N4-C5-C6-O7 -57°; C5-C6-O7-H20 179°; C5-C6-C8-O9 43°; hydrogen bond O9-H···O3 1.83 Å", "relative_energy_kcal_per_mol": 1.84}
{"conformer": "4", "shape": "C1-C2-N4-C5 178°; C2-N4-C5-C6 114°; N4-C5-C6-O7 152°; C5-C6-O7-H20 166°; C5-C6-C8-O9 -176°; hydrogen bond O7-H···O9 2.23 Å", "relative_energy_kcal_per_mol": 2.56}
{"conformer": "5", "shape": "C1-C2-N4-C5 -175°; C2-N4-C5-C6 -98°; N4-C5-C6-O7 -58°; C5-C6-O7-H20 -86°; C5-C6-C8-O9 48°; hydrogen bond O9-H···O3 1.92 Å", "relative_energy_kcal_per_mol": 3.72}

CC(=O)NC[C@@H](O)[C@@H](O)CN

{"conformer": "1", "shape": "C1-C2-N4-C5 -179°; C2-N4-C5-C6 78°; N4-C5-C6-O7 -64°; C5-C6-O7-H19 0°; C5-C6-C8-O9 -79°; hydrogen bond N4-H···N11 2.25 Å; hydrogen bond O7-H···O3 1.85 Å; hydrogen bond O9-H···O7 2.09 Å", "relative_energy_kcal_per_mol": 0.00}
{"conformer": "2", "shape": "C1-C2-N4-C5 -179°; C2-N4-C5-C6 81°; N4-C5-C6-O7 -51°; C5-C6-O7-H19 -18°; C5-C6-C8-O9 179°; hydrogen bond N4-H···N11 2.07 Å; hydrogen bond O7-H···O3 1.91 Å; hydrogen bond O9-H···O7 2.12 Å", "relative_energy_kcal_per_mol": 1.47}
{"conformer": "3", "shape": "C1-C2-N4-C5 -179°; C2-N4-C5-C6 140°; N4-C5-C6-O7 59°; C5-C6-O7-H19 75°; C5-C6-C8-O9 -176°; hydrogen bond O7-H···N11 1.97 Å; hydrogen bond O9-H···O7 2.15 Å", "relative_energy_kcal_per_mol": 1.86}
{"conformer": "4", "shape": "C1-C2-N4-C5 -178°; C2-N4-C5-C6 83°; N4-C5-C6-O7 -51°; C5-C6-O7-H19 -23°; C5-C6-C8-O9 -65°; hydrogen bond O7-H···O3 1.97 Å; hydrogen bond O9-H···O7 2.26 Å", "relative_energy_kcal_per_mol": 2.58}
{"conformer": "5", "shape": "C1-C2-N4-C5 178°; C2-N4-C5-C6 141°; N4-C5-C6-O7 63°; C5-C6-O7-H19 -177°; C5-C6-C8-O9 -178°; hydrogen bond O9-H···N11 2.05 Å", "relative_energy_kcal_per_mol": 3.05}